Calculated conformers of NCCCc1cccc(C(F)(F)F)c1 (gas phase, atoms numbered as in the SMILES, hydrogens last, from a machine-learned potential, ±0.1 kcal/mol)

conformer: shape, relative energy (kcal/mol)
- 1: H15-N1-C2-C3 175°; N1-C2-C3-C4 -58°; C2-C3-C4-C5 -60°; C3-C4-C5-C6 -83°; C8-C9-C10-F11 -92°, 0.00
- 2: H15-N1-C2-C3 66°; N1-C2-C3-C4 59°; C2-C3-C4-C5 61°; C3-C4-C5-C6 -97°; C8-C9-C10-F11 26°, 0.07
- 3: H15-N1-C2-C3 -172°; N1-C2-C3-C4 64°; C2-C3-C4-C5 -179°; C3-C4-C5-C6 -92°; C8-C9-C10-F11 148°, 0.90
- 4: H15-N1-C2-C3 167°; N1-C2-C3-C4 62°; C2-C3-C4-C5 60°; C3-C4-C5-C6 68°; C8-C9-C10-F11 -97°, 1.06
- 5: H15-N1-C2-C3 -175°; N1-C2-C3-C4 -179°; C2-C3-C4-C5 -63°; C3-C4-C5-C6 -69°; C8-C9-C10-F11 -28°, 1.15